Enthalpies of homolysis of C#Cc1cnsc1 (computed, gas phase, 298.15 K, machine-learned potential, ±1.8 kJ/mol)

bond	radicals formed	enthalpy of homolysis (kJ/mol)
C-C	[C]#C + [c]1cnsc1	597.6
C-H	[C]#Cc1cnsc1 + hydrogen atom ([H])	548.0
C-H	C#Cc1[c]snc1 + hydrogen atom ([H])	494.2
C-H	C#Cc1[c]nsc1 + hydrogen atom ([H])	468.3